Calculated enthalpies of isomers of CH4O4S (gas phase, 298.15 K, machine-learned potential, ±1.2 kJ/mol):

isomer: enthalpy above the lowest of these (kJ/mol)
COS(=O)(=O)O: 0
O=S(=O)(O)CO: 6